## Reaction thermochemistry (computed, isolated molecules, 298.15 K, ±1.8 kJ/mol)

| reaction | type | heat of reaction (kJ/mol) | Gibbs energy of reaction (kJ/mol) | log10 K |
| --- | --- | --- | --- | --- |
| ClC=CBr + BrBr (bromine) = ClC(Br)C(Br)Br | addition of bromine to the C=C bond | -87 | -40 | 6.9 |
| ClC=CBr + Br (hydrogen bromide) = ClC(Br)CBr | addition of hydrogen bromide to the C=C bond | -66 | -22 | 3.9 |
| ClC=CBr + Br (hydrogen bromide) = ClCC(Br)Br | addition of hydrogen bromide to the C=C bond | -63 | -19 | 3.3 |
| ClC=CBr + O (water) = OC(Cl)CBr | addition of water to the C=C bond | -68 | -20 | 3.6 |
| ClC=CC1CO1 + BrBr (bromine) = ClC(Br)C(Br)C1CO1 | addition of bromine to the C=C bond | -98 | -49 | 8.6 |
| ClC=CC1CO1 + O (water) = OCC(O)C=CCl | opening of the epoxide with water | -91 | -46 | 8.1 |
| ClC=CC1CO1 + C (methane) = C=CCl (vinyl chloride) + CC1CO1 (methyloxirane) | exchange of groups with methane | 17 | 10 | -1.8 |
| ClC=CC1CO1 + O (water) = OC(CCl)C1CO1 | addition of water to the C=C bond | -52 | -2 | 0.4 |
| ClC=CCCl + C=CC=C (1,3-butadiene) = ClCC1CC=CCC1Cl | Diels-Alder reaction with 1,3-butadiene | -184 | -120 | 21.1 |
| ClC=CCCl + C (methane) = C=CCl (vinyl chloride) + CCCl (chloroethane) | exchange of groups with methane | 13 | 6 | -1.0 |
| ClC=CCCl + Br (hydrogen bromide) = ClCCC(Cl)Br | addition of hydrogen bromide to the C=C bond | -66 | -20 | 3.5 |
| ClC=CCCl + C (methane) = CC=CCl + CCl (chloromethane) | exchange of groups with methane | 9 | 3 | -0.5 |